Computed geometry (gas phase, Å, at the energy minimum)

C=CC[C@@H](N[N+](=O)[O-])C(=O)O, C5H8N2O4

Rotational constants (GHz): 1.402, 0.930, 0.687

19
C5H8N2O4
O 1.678 -0.961 -1.995
H -0.866 -0.392 -1.823
H -0.523 1.228 0.627
C 1.154 -0.138 -1.296
H -0.211 -2.250 -0.399
C -0.316 -0.189 -0.909
H 0.120 -0.736 3.452
C 0.171 -1.129 1.383
O 1.805 0.893 -0.733
O -0.738 3.227 -0.456
H 1.255 -1.168 1.354
C -0.550 -1.335 0.087
H 2.720 0.849 -1.041
H -1.622 -1.416 0.262
C -0.441 -0.886 2.542
N -0.694 2.180 -1.071
H -1.520 -0.843 2.608
O -0.592 2.041 -2.277
N -0.828 1.027 -0.316

C=Cc1nccc2c[nH]nc12, C8H7N3

Rotational constants (GHz): 1.667, 1.300, 0.731

18
C8H7N3
N -1.367 -0.297 -1.452
C -2.305 -0.552 -0.490
N 1.425 0.335 0.825
C -0.081 -0.080 2.469
H 2.583 0.655 -1.166
C -0.127 -0.002 -1.114
H -0.392 -0.183 3.493
H -2.860 -0.745 1.564
C -2.072 -0.532 0.857
N 1.184 0.243 2.136
C -0.754 -0.218 1.260
H 1.942 0.417 2.771
H -3.290 -0.782 -0.871
C 2.091 0.560 -2.122
H 2.674 0.723 -3.017
H 0.323 0.159 -3.193
C 0.794 0.249 -2.222
C 0.231 0.051 0.271

CC(=O)Nc1ccnc(C(C)(C)C)c1, C11H16N2O

Rotational constants (GHz): 1.588, 0.341, 0.299

30
C11H16N2O
H 0.832 -4.170 -2.546
H -0.436 3.641 0.447
O -2.230 -3.301 -1.873
N -1.492 1.295 0.577
C 2.237 1.517 0.902
H 0.614 1.196 3.085
H -0.558 2.457 2.681
C -0.184 -4.462 -2.290
H -0.673 -4.890 -3.158
H 2.428 0.575 1.417
H 1.259 4.051 0.769
H 0.710 -2.408 -1.226
C 0.472 2.135 2.547
C 0.786 1.962 1.058
H 1.137 2.883 2.982
C -0.752 -1.111 -0.635
C -2.094 -0.765 -0.532
C -2.390 0.447 0.083
H -0.143 -5.222 -1.511
H 0.817 3.208 -0.722
C 0.592 3.301 0.342
N -0.287 -2.290 -1.227
C -1.020 -3.306 -1.793
C -0.196 0.956 0.475
H 2.514 1.405 -0.147
H -3.425 0.747 0.181
H 2.892 2.271 1.339
H 1.253 -0.484 -0.194
H -2.869 -1.407 -0.911
C 0.205 -0.231 -0.121

NNCOc1ccc(/C=C(/SCO)C(F)F)s1, C9H12F2N2O2S2

Rotational constants (GHz): 1.074, 0.133, 0.129

29
C9H12F2N2O2S2
C 1.877 0.856 -0.478
C -5.383 -1.168 -0.064
C -2.679 -1.093 -0.574
C -0.092 0.399 0.639
C -2.380 -1.725 0.749
H 3.687 2.352 0.805
S -4.181 -1.479 -1.401
C 1.264 0.819 0.746
H -1.312 -1.815 0.935
H -0.767 0.367 1.481
H 5.146 0.067 -1.421
C -0.486 0.116 -0.643
O 3.132 1.190 -0.819
O -5.406 0.148 0.401
H 5.421 2.456 -0.743
S 0.819 0.385 -1.757
N 5.880 0.536 -0.901
H -5.204 -1.883 0.736
C 4.022 1.449 0.295
F -2.912 -0.959 1.769
N 5.343 1.630 -0.169
F -2.944 -2.946 0.866
H 6.273 -0.117 -0.238
H -2.049 0.118 -2.140
H -6.345 -1.376 -0.525
H 1.736 1.097 1.673
H -4.648 0.266 0.980
C -1.783 -0.279 -1.167
H 3.974 0.590 0.966

CC(C)[C@@H]1N[C@@H]2CCN[C@H]2[C@H]1Nc1ccncc1, C14H22N4

Rotational constants (GHz): 0.573, 0.299, 0.215

40
C14H22N4
H 1.373 1.998 3.028
C 2.757 1.126 0.827
H 0.015 1.387 0.892
H 3.735 1.099 1.308
C -1.340 -1.308 1.190
C 0.690 3.065 -2.864
H 2.694 0.942 3.521
C 0.237 -0.423 -0.301
H 1.523 3.750 -2.767
C -1.850 -2.648 1.681
C 1.741 0.360 1.668
C -1.397 1.378 -3.147
C -0.284 -1.757 0.212
H 1.021 0.404 3.713
H -2.147 -0.837 0.616
C 0.334 0.352 1.057
H -1.217 0.313 2.445
C -0.516 1.143 -2.081
H 2.876 0.718 -0.176
N -0.754 0.106 -1.214
H -2.962 -3.337 -0.074
H -1.843 2.625 -4.820
H -2.251 0.732 -3.303
H 1.285 1.916 -1.162
H 2.062 -0.684 1.749
C 0.560 2.025 -1.952
H 0.523 -2.227 0.787
H -1.693 -4.449 0.427
C -1.166 2.444 -3.995
N -0.606 -0.352 1.993
N -1.015 -2.695 -0.619
H -0.403 -3.360 -1.069
C 1.701 0.957 3.071
H -1.356 -0.622 -1.576
N -0.141 3.299 -3.880
C -1.949 -3.395 0.324
H -1.114 -3.110 2.339
H 1.218 -0.493 -0.780
H 2.468 2.175 0.738
H -2.810 -2.615 2.193

CC(C)[C@@H]1N[C@H]2CCN[C@@H]2[C@@H]1Nc1ccncc1, C14H22N4

Rotational constants (GHz): 0.547, 0.322, 0.222

40
C14H22N4
C -0.114 -3.144 1.187
N 0.686 -3.566 3.419
H -0.562 -3.545 0.287
H -0.602 -1.345 -0.502
C 2.562 1.926 -1.571
C 3.382 1.522 -0.298
H -3.999 -0.521 -0.455
C -0.993 1.174 -0.724
H -3.830 0.673 -2.635
H 4.202 0.848 -0.534
H 3.086 1.676 -2.491
N 2.458 0.855 0.672
C 0.788 -1.345 2.472
H 0.977 2.281 0.413
C 1.281 1.144 -1.348
H -2.625 -0.635 0.646
C 0.213 -1.785 1.276
H -0.290 1.124 -2.675
H -3.360 2.141 -1.777
H -0.112 -5.023 2.204
H 3.807 2.407 0.172
H -0.593 0.688 1.374
H 1.471 0.090 -1.588
H 2.348 2.994 -1.573
H -2.364 1.539 -3.096
N -0.037 1.570 -1.804
N -0.007 -0.946 0.203
H -1.856 -0.505 -1.745
C -3.122 0.007 -0.081
H -3.470 0.900 0.441
C -0.150 0.488 0.396
H -1.380 2.094 -0.272
C 0.994 -2.270 3.489
C -2.204 0.402 -1.234
C 1.154 1.230 0.155
C -2.979 1.235 -2.251
H 1.441 -1.939 4.418
C 0.141 -3.972 2.265
H 2.556 -0.149 0.562
H 1.104 -0.321 2.604